Computed proton affinities of CC(=O)c1ccc([N+](=O)[O-])nc1 (isolated molecules, 298.15 K, ±2 kJ/mol)

ion formed: atom; proton affinity (kJ/mol)
CC(=O)c1ccc([N+](=O)[O-])[nH+]c1: N; 865
CC(=[OH+])c1ccc([N+](=O)[O-])nc1: O; 790